# Calculated conformers (isolated molecules, atoms numbered as in the SMILES, hydrogens last, from a machine-learned potential, ±0.004 eV)

## N#Cc1ccc([C@@H](C=O)/C=C/c2ccco2)cc1

| conformer | shape | relative energy (eV) |
| --- | --- | --- |
| 1 | C5-C6-C7-C8 55°; C6-C7-C8-O9 -107°; C6-C7-C10-C11 120°; C10-C11-C12-C13 180° | 0.000 |
| 2 | C5-C6-C7-C8 -53°; C6-C7-C8-O9 125°; C6-C7-C10-C11 10°; C10-C11-C12-C13 178° | 0.002 |
| 3 | C5-C6-C7-C8 127°; C6-C7-C8-O9 111°; C6-C7-C10-C11 113°; C10-C11-C12-C13 -179° | 0.020 |
| 4 | C5-C6-C7-C8 119°; C6-C7-C8-O9 -131°; C6-C7-C10-C11 7°; C10-C11-C12-C13 -179° | 0.024 |
| 5 | C5-C6-C7-C8 -71°; C6-C7-C8-O9 -117°; C6-C7-C10-C11 124°; C10-C11-C12-C13 179° | 0.026 |

## N#Cc1ccc([C@@H](C=O)/C=C\c2ccco2)cc1

| conformer | shape | relative energy (eV) |
| --- | --- | --- |
| 1 | C5-C6-C7-C8 124°; C6-C7-C8-O9 114°; C6-C7-C10-C11 91°; C10-C11-C12-C13 -179° | 0.000 |
| 2 | C5-C6-C7-C8 125°; C6-C7-C8-O9 115°; C6-C7-C10-C11 93°; C10-C11-C12-C13 178° | 0.000 |
| 3 | C5-C6-C7-C8 -58°; C6-C7-C8-O9 7°; C6-C7-C10-C11 148°; C10-C11-C12-C13 -173° | 0.010 |

## C=C=CCO

| conformer | shape | relative energy (eV) |
| --- | --- | --- |
| 1 | C2-C3-C4-O5 119°; C3-C4-O5-H11 -57° | 0.000 |
| 2 | C2-C3-C4-O5 124°; C3-C4-O5-H11 171° | 0.060 |